## Reaction thermochemistry (calculated, isolated molecules, 298.15 K, ±0.6 kcal/mol)

| reaction | type | reaction enthalpy (kcal/mol) | Gibbs energy of reaction (kcal/mol) |
| --- | --- | --- | --- |
| CN=CCNC(C)=O + chlorine (ClCl) = CC(=O)NCC=NCCl + hydrogen chloride (Cl) | chlorination of a saturated carbon | -27.3 | -26.9 |
| CN=CCNC(C)=O + hydrogen ([H][H]) = CNCCNC(C)=O | hydrogenation of the C=N bond | -19.3 | -10.6 |
| CN=CCOC(C)=O + hydrogen ([H][H]) = CNCCOC(C)=O | hydrogenation of the C=N bond | -22.0 | -13.2 |
| CN=CCOC(C)=O + water (O) = acetic acid (CC(=O)O) + CN=CCO | hydrolysis of the C(=O)-O bond | 0.3 | -0.4 |
| CN=CCOC(F)(F)F + methane (C) = CC=NC + COC(F)(F)F | exchange of groups with methane | 2.0 | -0.1 |
| CN=CCOC(F)(F)F + chlorine (ClCl) = CN=CC(Cl)OC(F)(F)F + hydrogen chloride (Cl) | chlorination of a saturated carbon | -27.9 | -26.9 |